# Calculated enthalpies of homolysis of CC(=O)OCC=CCS(C)(=O)=O (gas phase, 298.15 K, machine-learned potential, ±0.5 kcal/mol)

bond	radicals formed	enthalpy of homolysis (kcal/mol)
C-H	CC(=O)OCC=[C]CS(C)(=O)=O + [H]	110.1
C-H	CC(=O)OC[C]=CCS(C)(=O)=O + [H]	109.8
C-C	[CH]=CCOC(C)=O + [CH2]S(C)(=O)=O	106.1
C-H	[CH2]S(=O)(=O)CC=CCOC(C)=O + [H]	104.2
C-C	[CH2]OC(C)=O + [CH]=CCS(C)(=O)=O	101.5
C-O	C[C]=O + CS(=O)(=O)CC=CC[O]	101.2
C-H	[CH2]C(=O)OCC=CCS(C)(=O)=O + [H]	98.6
C-C	[CH3] + CS(=O)(=O)CC=CCO[C]=O	94.6
C-H	CC(=O)OCC=C[CH]S(C)(=O)=O + [H]	88.9
C-H	CC(=O)O[CH]C=CCS(C)(=O)=O + [H]	84.5
C-O	CC([O])=O + [CH2]C=CCS(C)(=O)=O	74.1
C-S	CC(=O)OCC=CC[S](=O)=O + [CH3]	72.3
C-S	[CH2]C=CCOC(C)=O + C[S](=O)=O	59.0